Calculated conformers (isolated molecules, atoms numbered as in the SMILES, hydrogens last, machine-learned potential, ±0.4 kJ/mol):

O=CNC(=O)[C@H]1CCN[C@@H](C(=O)Cc2ccnnn2)C1:

conformer	shape	ΔE (kJ/mol)
1	O1-C2-N3-C4 179°; C2-N3-C4-O5 1°; N3-C4-C6-C7 -66°; N9-C10-C11-O12 -100°; C10-C11-C13-C14 -53°; C4 on C6 equatorial; C11 on C10 equatorial	0.00
2	O1-C2-N3-C4 -4°; C2-N3-C4-O5 -175°; N3-C4-C6-C7 75°; N9-C10-C11-O12 -139°; C10-C11-C13-C14 -148°; C4 on C6 equatorial; C11 on C10 equatorial	1.36
3	O1-C2-N3-C4 -180°; C2-N3-C4-O5 2°; N3-C4-C6-C7 86°; N9-C10-C11-O12 -131°; C10-C11-C13-C14 -91°; C4 on C6 equatorial; C11 on C10 equatorial	2.58
4	O1-C2-N3-C4 -179°; C2-N3-C4-O5 -1°; N3-C4-C6-C7 -72°; N9-C10-C11-O12 120°; C10-C11-C13-C14 -112°; C4 on C6 equatorial; C11 on C10 equatorial	9.41

CC(=O)ON1C[C@H](N(C)C)CC1=O:

conformer	shape	ΔE (kJ/mol)
1	C1-C2-O4-N5 -173°; C2-O4-N5-C6 -81°; C6-C7-N8-C9 -177°	0.00
2	C1-C2-O4-N5 -175°; C2-O4-N5-C6 -106°; C6-C7-N8-C9 -178°	0.56
3	C1-C2-O4-N5 175°; C2-O4-N5-C6 96°; C6-C7-N8-C9 170°	2.93
4	C1-C2-O4-N5 -173°; C2-O4-N5-C6 -100°; C6-C7-N8-C9 163°	8.77
5	C1-C2-O4-N5 -1°; C2-O4-N5-C6 -134°; C6-C7-N8-C9 -179°	9.56

CP(C)n1ccc(=O)cc1:

conformer	shape	ΔE (kJ/mol)
1	C1-P2-N4-C5 -51°	0.00
2	C1-P2-N4-C5 -48°	19.42

Cc1cc([C@H](O)C(C)C)c(Cl)cc1CO:

conformer	shape	ΔE (kJ/mol)
1	C3-C4-C5-O6 23°; C4-C5-O6-H21 68°; C4-C5-C7-C8 -171°; C12-C13-C14-O15 109°; C13-C14-O15-H32 -55°	0.00
2	C3-C4-C5-O6 45°; C4-C5-O6-H21 59°; C4-C5-C7-C8 180°; C12-C13-C14-O15 -108°; C13-C14-O15-H32 55°	0.61
3	C3-C4-C5-O6 23°; C4-C5-O6-H21 173°; C4-C5-C7-C8 63°; C12-C13-C14-O15 108°; C13-C14-O15-H32 -54°	2.25
4	C3-C4-C5-O6 23°; C4-C5-O6-H21 66°; C4-C5-C7-C8 -170°; C12-C13-C14-O15 1°; C13-C14-O15-H32 -179°	2.91
5	C3-C4-C5-O6 38°; C4-C5-O6-H21 59°; C4-C5-C7-C8 -64°; C12-C13-C14-O15 1°; C13-C14-O15-H32 -178°	6.22